Heats of reaction, computed (isolated molecules, 298.15 K, machine-learned potential, ±0.9 kcal/mol)

{"reaction": "CC(C)(C)C1(SC(Br)c2ccccc2O)C([N+](=O)[O-])N1C(N)=O + chlorine (ClCl) -> CC(C)(C)C1(SC(Br)c2cc(Cl)ccc2O)C([N+](=O)[O-])N1C(N)=O + hydrogen chloride (Cl)", "type": "chlorination of the aromatic ring", "delta_h_kcal_per_mol": -25.6, "gibbs_energy_of_reaction_kcal_per_mol": -25.2}
{"reaction": "CC(C)(C)C12CC(OC(F)(F)F)CC1(Cl)CCN2 -> CC(C)(C)C12CC(OC(F)(F)F)CC1=CCN2 + hydrogen chloride (Cl)", "type": "loss of hydrogen chloride", "delta_h_kcal_per_mol": 16.0, "gibbs_energy_of_reaction_kcal_per_mol": 4.7}
{"reaction": "CC(C)(C)C12CCC(Cl)C1OC2 -> CC(C)(C)C12CC=CC1OC2 + hydrogen chloride (Cl)", "type": "loss of hydrogen chloride", "delta_h_kcal_per_mol": 16.9, "gibbs_energy_of_reaction_kcal_per_mol": 5.7}